# Calculated conformers (gas phase, atoms numbered as in the SMILES, hydrogens last, from a machine-learned potential, ±0.4 kJ/mol)

## C1CC[C@H]2NC[C@H]3OCC[C@@]23CC1

conformer: shape | ΔE (kJ/mol)
- 1: differs in other angles | 0.0
- 2: differs in other angles | 5.1
- 3: differs in other angles | 7.4

## C1CC[C@H]2NC[C@@H]3OCC[C@]23CC1

- 1: differs in other angles | 0.0
- 2: differs in other angles | 8.5
- 3: differs in other angles | 15.7

## C1CC[C@H]2NC[C@@H]3OCC[C@@]23CC1

- 1: differs in other angles | 0.0
- 2: differs in other angles | 8.2

## O=C(O)c1cnoc1C(=O)Nc1ccno1

- 1: O1-C2-O3-H17 180°; O1-C2-C4-C5 1°; O7-C8-C9-O10 180°; C8-C9-N11-C12 180°; C9-N11-C12-C13 1°; hydrogen bond O3-H···O10 1.70 Å | 0.0
- 2: O1-C2-O3-H17 0°; O1-C2-C4-C5 -180°; O7-C8-C9-O10 0°; C8-C9-N11-C12 180°; C9-N11-C12-C13 0°; hydrogen bond N11-H···O1 1.77 Å | 2.1
- 3: O1-C2-O3-H17 0°; O1-C2-C4-C5 0°; O7-C8-C9-O10 1°; C8-C9-N11-C12 -180°; C9-N11-C12-C13 0° | 17.8
- 4: O1-C2-O3-H17 3°; O1-C2-C4-C5 23°; O7-C8-C9-O10 -159°; C8-C9-N11-C12 -178°; C9-N11-C12-C13 -2° | 21.7